# Calculated bond lengths and angles of COc1cccc(C(=O)OCC(=O)O)c1 (gas phase, atoms numbered as in the SMILES, hydrogens last)

| bond | length (Å) |
| --- | --- |
| C1-O2 | 1.416 |
| O2-C3 | 1.357 |
| C3:C4 | 1.398 |
| C4:C5 | 1.384 |
| C5:C6 | 1.393 |
| C6:C7 | 1.389 |
| C7-C8 | 1.482 |
| C8=O9 | 1.205 |
| C8-O10 | 1.353 |
| O10-C11 | 1.412 |
| C11-C12 | 1.512 |
| C12=O13 | 1.197 |
| C12-O14 | 1.346 |
| C7:C15 | 1.398 |
| C15:C3 | 1.388 |
| C1-H16 | 1.091 |
| C1-H17 | 1.084 |
| C1-H18 | 1.091 |
| C4-H19 | 1.080 |
| C5-H20 | 1.080 |
| C6-H21 | 1.078 |
| C11-H22 | 1.088 |
| C11-H23 | 1.087 |
| O14-H24 | 0.965 |
| C15-H25 | 1.079 |

| angle | value (degrees) |
| --- | --- |
| C1-O2-C3 | 116.8 |
| O2-C3-C4 | 115.7 |
| O2-C3-C15 | 124.4 |
| C4-C3-C15 | 119.9 |
| C3-C4-C5 | 120.1 |
| C4-C5-C6 | 120.6 |
| C5-C6-C7 | 118.9 |
| C6-C7-C8 | 122.1 |
| C6-C7-C15 | 121.2 |
| C8-C7-C15 | 116.7 |
| C7-C8-O9 | 124.9 |
| C7-C8-O10 | 112.5 |
| O9-C8-O10 | 122.6 |
| C8-O10-C11 | 114.0 |